Calculated conformers (gas phase, atoms numbered as in the SMILES, hydrogens last, from a machine-learned potential, ±0.1 kcal/mol):

CC#CCc1ccc(OC)cc1:

conformer: shape | energy above the lowest (kcal/mol)
- 1: C3-C4-C5-C6 89°; C7-C8-O9-C10 0° | 0.00
- 2: C3-C4-C5-C6 70°; C7-C8-O9-C10 -1° | 0.00

CC(=O)C#CCC(C)C:

conformer: shape; energy above the lowest (kcal/mol)
- 1: C5-C6-C7-C8 63°; 0.00
- 2: C5-C6-C7-C8 -62°; 0.03
- 3: C5-C6-C7-C8 62°; 0.05
- 4: C5-C6-C7-C8 174°; 0.06
- 5: C5-C6-C7-C8 -63°; 0.11

CC(=O)C#CCCc1ccccc1:

conformer: shape | energy above the lowest (kcal/mol)
- 1: C5-C6-C7-C8 -64°; C6-C7-C8-C9 91° | 0.00
- 2: C5-C6-C7-C8 60°; C6-C7-C8-C9 -97° | 0.06
- 3: C5-C6-C7-C8 63°; C6-C7-C8-C9 -93° | 0.07
- 4: C5-C6-C7-C8 63°; C6-C7-C8-C9 -95° | 0.13
- 5: C5-C6-C7-C8 -180°; C6-C7-C8-C9 89° | 0.35